## Conformers, computed (isolated molecules, atoms numbered as in the SMILES, hydrogens last, machine-learned potential, ±0.004 eV)

### C[S@](=O)[C@H]1C(=O)OC[C@H]1c1ccc([N+](=O)[O-])cc1

| conformer | shape | relative energy (eV) |
| --- | --- | --- |
| 1 | C1-S2-C4-C5 63°; C8-C9-C10-C11 41°; C12-C13-N14-O15 -1° | 0.000 |
| 2 | C1-S2-C4-C5 -50°; C8-C9-C10-C11 -150°; C12-C13-N14-O15 -177° | 0.141 |

### C[S@](=O)[C@H]1C(=O)OC[C@@H]1c1ccc([N+](=O)[O-])cc1

| conformer | shape | relative energy (eV) |
| --- | --- | --- |
| 1 | C1-S2-C4-C5 56°; C8-C9-C10-C11 144°; C12-C13-N14-O15 1° | 0.000 |
| 2 | C1-S2-C4-C5 -47°; C8-C9-C10-C11 -39°; C12-C13-N14-O15 0° | 0.060 |
| 3 | C1-S2-C4-C5 -43°; C8-C9-C10-C11 -50°; C12-C13-N14-O15 178° | 0.074 |
| 4 | C1-S2-C4-C5 56°; C8-C9-C10-C11 124°; C12-C13-N14-O15 180° | 0.076 |
| 5 | C1-S2-C4-C5 -48°; C8-C9-C10-C11 -159°; C12-C13-N14-O15 0° | 0.110 |

### C[S@](=O)[C@@H]1C(=O)OC[C@H]1c1ccc([N+](=O)[O-])cc1

| conformer | shape | relative energy (eV) |
| --- | --- | --- |
| 1 | C1-S2-C4-C5 -79°; C8-C9-C10-C11 -148°; C12-C13-N14-O15 1° | 0.000 |
| 2 | C1-S2-C4-C5 -79°; C8-C9-C10-C11 -125°; C12-C13-N14-O15 -179° | 0.040 |
| 3 | C1-S2-C4-C5 -163°; C8-C9-C10-C11 61°; C12-C13-N14-O15 -2° | 0.063 |
| 4 | C1-S2-C4-C5 -165°; C8-C9-C10-C11 42°; C12-C13-N14-O15 179° | 0.066 |

### C[S@](=O)[C@@H]1C(=O)OC[C@@H]1c1ccc([N+](=O)[O-])cc1

| conformer | shape | relative energy (eV) |
| --- | --- | --- |
| 1 | C1-S2-C4-C5 -71°; C8-C9-C10-C11 149°; C12-C13-N14-O15 -2° | 0.000 |
| 2 | C1-S2-C4-C5 -61°; C8-C9-C10-C11 -36°; C12-C13-N14-O15 0° | 0.130 |